Effects of one substituent, calculated (isolated molecules, 298.15 K, ±0.5 kcal/mol):

Bond dissociation enthalpy

| substituent | molecule | product | bond dissociation enthalpy (kcal/mol) |
| --- | --- | --- | --- |
| trifluoromethyl | O=C(Cc1cccs1)C(=O)CC(F)(F)F | O=C([CH]c1cccs1)C(=O)CC(F)(F)F + [H] | 76.5 |
| phenoxy | O=C(COc1ccccc1)C(=O)Cc1cccs1 | O=C([CH]c1cccs1)C(=O)COc1ccccc1 + [H] | 77.4 |
| vinyl | C=CCC(=O)C(=O)Cc1cccs1 | C=CCC(=O)C(=O)[CH]c1cccs1 + [H] | 77.8 |
| methoxycarbonyl | COC(=O)CC(=O)C(=O)Cc1cccs1 | COC(=O)CC(=O)C(=O)[CH]c1cccs1 + [H] | 78.7 |
| dimethylphosphino | CP(C)CC(=O)C(=O)Cc1cccs1 | CP(C)CC(=O)C(=O)[CH]c1cccs1 + [H] | 81.7 |

Deprotonation enthalpy

| substituent | molecule | product | deprotonation enthalpy (kcal/mol) |
| --- | --- | --- | --- |
| nitro | O=[N+]([O-])NC(=S)NC1CO1 | O=[N+]([O-])NC(=S)[N-]C1CO1 | 327.4 |
| 4-fluorophenyl | Fc1ccc(NC(=S)NC2CO2)cc1 | Fc1ccc(NC(=S)[N-]C2CO2)cc1 | 329.8 |
| H | NC(=S)NC1CO1 | NC(=S)[N-]C1CO1 | 339.2 |
| cyclobutyl | S=C(NC1CCC1)NC1CO1 | S=C([N-]C1CO1)NC1CCC1 | 339.6 |
| cyclopropyl | S=C(NC1CC1)NC1CO1 | S=C([N-]C1CO1)NC1CC1 | 339.7 |

Proton affinity

| substituent | molecule | product | proton affinity (kcal/mol) |
| --- | --- | --- | --- |
| cyano | N#Cc1ccnc(C(F)(F)F)n1 | N#Cc1cc[nH+]c(C(F)(F)F)n1 | 193.2 |
| fluoro | Fc1ccnc(C(F)(F)F)n1 | Fc1cc[nH+]c(C(F)(F)F)n1 | 199.6 |
| hydroxy | Oc1ccnc(C(F)(F)F)n1 | Oc1cc[nH+]c(C(F)(F)F)n1 | 208.4 |
| methoxy | COc1ccnc(C(F)(F)F)n1 | COc1cc[nH+]c(C(F)(F)F)n1 | 212.9 |
| acetamido | CC(=O)Nc1ccnc(C(F)(F)F)n1 | CC(=O)Nc1cc[nH+]c(C(F)(F)F)n1 | 214.6 |